# Reaction thermochemistry (calculated, isolated molecules, 298.15 K, ±0.03 eV)

| reaction | type | reaction enthalpy (eV) |
| --- | --- | --- |
| CC(=O)c1cccc2ccc(Br)cc12 + O = CC(O)(O)c1cccc2ccc(Br)cc12 | hydration of the carbonyl group | -0.170 |
| CC(=O)c1cccc2ccc(Br)cc12 + [H][H] = CC(O)c1cccc2ccc(Br)cc12 | hydrogenation of the C=O bond | -0.619 |
| CC(=O)c1cccc2ccc(Br)cc12 + ClCl = CC(=O)c1cc(Cl)cc2ccc(Br)cc12 + Cl | chlorination of the aromatic ring | -1.249 |
| CC(=O)c1cccc2ccc(Br)cc12 + ClCl = O=C(CCl)c1cccc2ccc(Br)cc12 + Cl | chlorination of a saturated carbon | -1.057 |
| c1ccc(Cc2c[nH]cn2)cc1 + C = Cc1c[nH]cn1 + Cc1ccccc1 | exchange of groups with methane | 0.098 |
| c1ccc(Cc2c[nH]cn2)cc1 + ClCl = Clc1[nH]cnc1Cc1ccccc1 + Cl | chlorination of the aromatic ring | -1.158 |
| c1ccc(Cc2c[nH]cn2)cc1 + O[N+](=O)[O-] = O=[N+]([O-])c1[nH]cnc1Cc1ccccc1 + O | nitration of the aromatic ring with nitric acid | -1.300 |
| c1ccc(Cc2c[nH]cn2)cc1 + ClCl = Clc1cccc(Cc2c[nH]cn2)c1 + Cl | chlorination of the aromatic ring | -1.301 |
| Cc1cccc(NCN)c1 + ClCl = Cc1cccc(NC(N)Cl)c1 + Cl | chlorination of a saturated carbon | -1.484 |
| Cc1cccc(NCN)c1 + ClCl = NCNc1cccc(CCl)c1 + Cl | chlorination of a saturated carbon | -1.201 |
| Cc1cccc(NCN)c1 + O[N+](=O)[O-] = Cc1cccc(NCN)c1[N+](=O)[O-] + O | nitration of the aromatic ring with nitric acid | -1.280 |
| Cc1cccc(NCN)c1 + O[N+](=O)[O-] = Cc1ccc([N+](=O)[O-])c(NCN)c1 + O | nitration of the aromatic ring with nitric acid | -1.439 |